**Reaction energies (computed, gas phase, 298.15 K, ±0.02 to 0.05 eV)**

| reaction | ΔH (eV) | ΔG (eV) |
| --- | --- | --- |
| CC(C)(CCc1ccccc1)C(F)(F)F + methane (C) → CC(C)(C)CCc1ccccc1 + fluoroform (FC(F)F) | 0.390 | 0.304 |
| CC(C)(CCc1ccccc1)C(F)(F)F + chlorine (ClCl) → CC(C)(CC(Cl)c1ccccc1)C(F)(F)F + hydrogen chloride (Cl) | -1.245 | -1.183 |
| CC(C)(CCc1ccccc1)C(F)(F)F + chlorine (ClCl) → CC(C)(CCc1ccc(Cl)cc1)C(F)(F)F + hydrogen chloride (Cl) | -1.275 | -1.243 |
| CC(C)(CCc1ccccc1)C(F)(F)F + nitric acid (O[N+](=O)[O-]) → CC(C)(CCc1ccccc1[N+](=O)[O-])C(F)(F)F + water (O) | -1.262 | -1.162 |
| CC(C)(CCc1ccccc1)C(F)(F)F + methane (C) → ethane (CC) + CC(CCc1ccccc1)C(F)(F)F | 0.153 | 0.111 |
| CC(C)(CCc1ccccc1)C(F)(F)F + chlorine (ClCl) → CC(CCl)(CCc1ccccc1)C(F)(F)F + hydrogen chloride (Cl) | -1.159 | -1.115 |
| CC(C)(CCc1ccccc1)C(F)(F)F + chlorine (ClCl) → CC(C)(CCc1cccc(Cl)c1)C(F)(F)F + hydrogen chloride (Cl) | -1.283 | -1.249 |
| CC(C)(CCc1ccccc1)C(F)(F)F + nitric acid (O[N+](=O)[O-]) → CC(C)(CCc1cccc([N+](=O)[O-])c1)C(F)(F)F + water (O) | -1.330 | -1.254 |
| CC(C)(CCc1ccccc1)C(N)=O + chlorine (ClCl) → CC(C)(CCc1ccccc1Cl)C(N)=O + hydrogen chloride (Cl) | -1.323 | -1.322 |
| CC(C)(CCc1ccccc1)C(N)=O + methane (C) → ethane (CC) + CC(CCc1ccccc1)C(N)=O | 0.123 | 0.019 |
| CC(C)(CCc1ccccc1)C(N)=O + chlorine (ClCl) → CC(CCl)(CCc1ccccc1)C(N)=O + hydrogen chloride (Cl) | -1.239 | -1.266 |
| CC(C)(CCc1ccccc1)C(N)=O + chlorine (ClCl) → CC(C)(CC(Cl)c1ccccc1)C(N)=O + hydrogen chloride (Cl) | -1.255 | -1.259 |
| CC(C)(CCc1ccccc1)C(N)=O + nitric acid (O[N+](=O)[O-]) → CC(C)(CCc1ccccc1[N+](=O)[O-])C(N)=O + water (O) | -1.273 | -1.215 |
| CC(C)(CCc1ccccc1)C(N)=O + chlorine (ClCl) → CC(C)(CCc1ccc(Cl)cc1)C(N)=O + hydrogen chloride (Cl) | -1.256 | -1.281 |
| CC(C)(CCc1ccccc1)C(N)=O + water (O) → CC(C)(CCc1ccccc1)C(=O)O + ammonia (N) | 0.018 | -0.030 |
| CC(C)(CCc1ccccc1)C(N)=O + nitric acid (O[N+](=O)[O-]) → CC(C)(CCc1cccc([N+](=O)[O-])c1)C(N)=O + water (O) | -1.367 | -1.347 |
| CC(C)(CCc1ccccc1)Cc1ccccc1 + chlorine (ClCl) → CC(C)(CCc1ccc(Cl)cc1)Cc1ccccc1 + hydrogen chloride (Cl) | -1.259 | -1.252 |
| CC(C)(CCc1ccccc1)Cc1ccccc1 + nitric acid (O[N+](=O)[O-]) → CC(C)(CCc1ccccc1)Cc1ccc([N+](=O)[O-])cc1 + water (O) | -1.329 | -1.281 |
| CC(C)(CCc1ccccc1)Cc1ccccc1 + chlorine (ClCl) → CC(C)(Cc1ccccc1)CC(Cl)c1ccccc1 + hydrogen chloride (Cl) | -1.248 | -1.216 |
| CC(C)(CCc1ccccc1)Cc1ccccc1 + methane (C) → CC(C)(C)CCc1ccccc1 + toluene (Cc1ccccc1) | 0.131 | -0.055 |
| CC(C)(CCc1ccccc1)Cc1ccccc1 + chlorine (ClCl) → CC(CCl)(CCc1ccccc1)Cc1ccccc1 + hydrogen chloride (Cl) | -1.281 | -1.250 |
| CC(C)(CCc1ccccc1)Cc1ccccc1 + chlorine (ClCl) → CC(C)(CCc1cccc(Cl)c1)Cc1ccccc1 + hydrogen chloride (Cl) | -1.277 | -1.258 |
| CC(C)(CCc1ccccc1)Cc1ccccc1 + nitric acid (O[N+](=O)[O-]) → CC(C)(CCc1ccccc1[N+](=O)[O-])Cc1ccccc1 + water (O) | -1.234 | -1.157 |
| CC(C)(CCc1ccccc1)Cc1ccccc1 + methane (C) → CC(C)(C)Cc1ccccc1 + ethylbenzene (CCc1ccccc1) | 0.099 | -0.057 |
| CC(C)(CCc1ccccc1)[N+](=O)[O-] + chlorine (ClCl) → CC(C)(CCc1cccc(Cl)c1)[N+](=O)[O-] + hydrogen chloride (Cl) | -1.282 | -1.250 |
| CC(C)(CCc1ccccc1)[N+](=O)[O-] + nitric acid (O[N+](=O)[O-]) → CC(C)(CCc1cccc([N+](=O)[O-])c1)[N+](=O)[O-] + water (O) | -1.331 | -1.255 |
| CC(C)(CCc1ccccc1)[N+](=O)[O-] + nitric acid (O[N+](=O)[O-]) → CC(C)(CCc1ccc([N+](=O)[O-])cc1)[N+](=O)[O-] + water (O) | -1.330 | -1.259 |
| CC(C)(CCc1ccccc1)[N+](=O)[O-] + chlorine (ClCl) → CC(C)(CCc1ccccc1Cl)[N+](=O)[O-] + hydrogen chloride (Cl) | -1.320 | -1.279 |
| CC(C)(CCc1ccccc1)[N+](=O)[O-] + methane (C) → CCC(C)(C)[N+](=O)[O-] + toluene (Cc1ccccc1) | 0.127 | -0.009 |
| CC(C)(CCc1ccccc1)[N+](=O)[O-] + chlorine (ClCl) → CC(C)(CC(Cl)c1ccccc1)[N+](=O)[O-] + hydrogen chloride (Cl) | -1.225 | -1.177 |
| CC(C)(CCc1ccccc1)[N+](=O)[O-] + chlorine (ClCl) → CC(C)(C(Cl)Cc1ccccc1)[N+](=O)[O-] + hydrogen chloride (Cl) | -1.249 | -1.206 |
| CC(C)(CCc1ccccc1)[N+](=O)[O-] + 3 hydrogen ([H][H]) → CC(C)(N)CCc1ccccc1 + 2 water (O) | -4.416 | -4.281 |
| CC(C)(CCl)C(=O)O → CC(C)CCl + carbon dioxide (O=C=O) | -0.290 | -0.768 |
| CC(C)(CCl)C(=O)O + chlorine (ClCl) → CC(C)(C(=O)O)C(Cl)Cl + hydrogen chloride (Cl) | -1.145 | -1.108 |
| CC(C)(CCl)C(=O)O + methane (C) → ethane (CC) + CC(CCl)C(=O)O | 0.199 | 0.137 |
| CC(C)(CCl)C(=O)O + methanol (CO) → COC(=O)C(C)(C)CCl + water (O) | -0.238 | -0.186 |
| CC(C)(CCl)C(=O)O + methylamine (CN) → CNC(=O)C(C)(C)CCl + water (O) | -0.322 | -0.282 |
| CC(C)(CCl)C(=O)O + methane (C) → CC(C)(C)C(=O)O + chloromethane (CCl) | 0.156 | 0.096 |
| CC(C)(CCl)C(=O)O + water (O) → CC(C)(CO)C(=O)O + hydrogen chloride (Cl) | 0.146 | 0.183 |
| CC(C)(CCl)C(=O)O + chlorine (ClCl) → CC(CCl)(CCl)C(=O)O + hydrogen chloride (Cl) | -1.218 | -1.189 |
| CC(C)(CCl)C(F)(F)F + methane (C) → CC(C)(C)C(F)(F)F + chloromethane (CCl) | 0.094 | 0.065 |
| CC(C)(CCl)C(F)(F)F + water (O) → CC(C)(CO)C(F)(F)F + hydrogen chloride (Cl) | 0.224 | 0.250 |
| CC(C)(CCl)C(F)(F)F + methane (C) → CC(C)(C)CCl + fluoroform (FC(F)F) | 0.314 | 0.238 |
| CC(C)(CCl)C(F)(F)F + chlorine (ClCl) → CC(CCl)(CCl)C(F)(F)F + hydrogen chloride (Cl) | -1.078 | -1.042 |
| CC(C)(CCl)C(F)(F)F + chlorine (ClCl) → CC(C)(C(Cl)Cl)C(F)(F)F + hydrogen chloride (Cl) | -1.001 | -0.957 |
| CC(C)(CCl)C(N)=O + methane (C) → CC(C)C(N)=O + chloroethane (CCCl) | 0.188 | 0.044 |
| CC(C)(CCl)C(N)=O + chlorine (ClCl) → CC(C)(C(N)=O)C(Cl)Cl + hydrogen chloride (Cl) | -1.160 | -1.124 |
| CC(C)(CCl)C(N)=O + water (O) → CC(C)(CCl)C(=O)O + ammonia (N) | 0.058 | 0.055 |
| CC(C)(CCl)C(N)=O + water (O) → CC(C)(CO)C(N)=O + hydrogen chloride (Cl) | 0.167 | 0.184 |
| CC(C)(CCl)C(N)=O + chlorine (ClCl) → CC(CCl)(CCl)C(N)=O + hydrogen chloride (Cl) | -1.155 | -1.119 |
| CC(C)(CCl)C(N)=O + methane (C) → CC(C)CCl + acetamide (CC(N)=O) | 0.156 | -0.018 |
| CC(C)(CCl)C1CC1 + hydrogen ([H][H]) → CC(C)C(C)(C)CCl | -1.565 | -1.202 |
| CC(C)(CCl)C1CC1 + water (O) → CC(C)(CO)C1CC1 + hydrogen chloride (Cl) | 0.255 | 0.282 |
| CC(C)(CCl)C1CC1 + methane (C) → isopropylcyclopropane (CC(C)C1CC1) + chloroethane (CCCl) | 0.171 | 0.060 |
| CC(C)(CCl)C1CC1 + hydrogen ([H][H]) → CCCC(C)(C)CCl | -1.586 | -1.251 |
| CC(C)(CCl)C1CC1 + chlorine (ClCl) → CC(C)(CCl)C1(Cl)CC1 + hydrogen chloride (Cl) | -1.276 | -1.224 |
| CC(C)(CCl)C1CC1 + chlorine (ClCl) → CC(CCl)(CCl)C1CC1 + hydrogen chloride (Cl) | -1.246 | -1.214 |